Computed proton affinities of CC=CC=CN (isolated molecules, 298.15 K, machine-learned potential, ±0.4 kcal/mol)

| ion formed | atom | proton affinity (kcal/mol) |
| --- | --- | --- |
| CC=CC=C[NH3+] | N | 211.5 |